Conformers, computed (gas phase, atoms numbered as in the SMILES, hydrogens last, ±0.4 kJ/mol)

**CC(=O)NC=C=CC(N)=O**

| conformer | shape | energy above the lowest (kJ/mol) |
| --- | --- | --- |
| 1 | C1-C2-N4-C5 -179°; C2-N4-C5-C6 -38°; C6-C7-C8-N9 -26°; C7-C8-N9-H17 -16°; hydrogen bond N9-H···O3 1.98 Å | 0.0 |
| 2 | C1-C2-N4-C5 180°; C2-N4-C5-C6 -178°; C6-C7-C8-N9 3°; C7-C8-N9-H17 172° | 2.3 |
| 3 | C1-C2-N4-C5 2°; C2-N4-C5-C6 176°; C6-C7-C8-N9 0°; C7-C8-N9-H17 5° | 13.1 |
| 4 | C1-C2-N4-C5 -1°; C2-N4-C5-C6 -4°; C6-C7-C8-N9 0°; C7-C8-N9-H17 172° | 17.0 |

**CC(=O)NC=C=CN(C)C**

| conformer | shape | energy above the lowest (kJ/mol) |
| --- | --- | --- |
| 1 | C1-C2-N4-C5 178°; C2-N4-C5-C6 -179°; C6-C7-N8-C9 -143° | 0.0 |
| 2 | C1-C2-N4-C5 -1°; C2-N4-C5-C6 -180°; C6-C7-N8-C9 -9° | 7.1 |
| 3 | C1-C2-N4-C5 1°; C2-N4-C5-C6 -1°; C6-C7-N8-C9 12° | 13.1 |

**CC(=O)NC=C=COC(F)(F)F**

| conformer | shape | energy above the lowest (kJ/mol) |
| --- | --- | --- |
| 1 | C1-C2-N4-C5 0°; C2-N4-C5-C6 179°; C6-C7-O8-C9 -1°; C7-O8-C9-F10 -60° | 0.0 |
| 2 | C1-C2-N4-C5 1°; C2-N4-C5-C6 178°; C6-C7-O8-C9 174°; C7-O8-C9-F10 -59° | 1.6 |
| 3 | C1-C2-N4-C5 -1°; C2-N4-C5-C6 1°; C6-C7-O8-C9 -6°; C7-O8-C9-F10 -59° | 4.2 |
| 4 | C1-C2-N4-C5 0°; C2-N4-C5-C6 8°; C6-C7-O8-C9 177°; C7-O8-C9-F10 -61° | 5.9 |

**CC(=O)NC=C=CS(C)(=O)=O**

| conformer | shape | energy above the lowest (kJ/mol) |
| --- | --- | --- |
| 1 | C1-C2-N4-C5 -175°; C2-N4-C5-C6 -12°; C6-C7-S8-C9 -92° | 0.0 |
| 2 | C1-C2-N4-C5 -180°; C2-N4-C5-C6 10°; C6-C7-S8-C9 92° | 0.1 |
| 3 | C1-C2-N4-C5 175°; C2-N4-C5-C6 12°; C6-C7-S8-C9 93° | 0.2 |
| 4 | C1-C2-N4-C5 2°; C2-N4-C5-C6 22°; C6-C7-S8-C9 119° | 12.9 |